# Isomers, calculated (isolated molecules, 298.15 K)

## C12H17N3OSSi (±3 kJ/mol)

isomer: enthalpy above the lowest of these (kJ/mol)
COc1cc2c(SC)nnc([Si](C)(C)C)c2cn1: 5.4
COc1ccc2cc(SC[Si](C)(C)C)nnc2n1: 0.0

## C8H15N (±0.8 kJ/mol)

CC[C@@H]1C=CCC[C@@H]1N: 1.5
CC[C@@H]1C=CCC[C@H]1N: 0.0

## C6H7N3O (±0.8 kJ/mol)

N#CCC/C(CC#N)=N/O: 2.6
N#CCC/C(CC#N)=N\O: 0.0

## C10H10O (±2 kJ/mol)

C#CCc1ccc(C2CC2)o1: 312.1
C#Cc1ccc(C2CCC2)o1: 298.1
C#CCc1ccc(CC=C)o1: 288.8
C=C(C)c1ccc(C#CC)o1: 238.4
C#Cc1ccc(COC)cc1: 221.3
C#Cc1cccc(CCO)c1: 173.5
C=Cc1ccc([C@@H]2CO2)cc1: 169.6
CC#Cc1cccc(CO)c1: 162.8
O=Cc1ccc(C2CC2)cc1: 96.5
CCc1ccc2ccoc2c1: 24.5
CCc1cc2ccccc2o1: 10.3
Cc1ccc2cc(C)oc2c1: 0.0

## C9H11NO2 (±2 kJ/mol)

C#CC[C@@H]1NC(=O)[C@H]1CC(C)=O: 168.3
C#C[C@@H]1C[C@@H](C(N)=O)CCC1=O: 88.5
CC#C[C@@H]1C(=O)NC(=O)[C@H]1CC: 40.2
CC(=O)[C@@H]1CCC(=O)[C@@H](C#N)C1: 4.8
C=C[C@@H]1C(=O)NC(=O)[C@H]1C(=C)C: 0.0

## C9H9FN2 (±2 kJ/mol)

Nc1ccc(/C=C/C=N\F)cc1: 188.7
N#Cc1ccc([C@@H](N)CF)cc1: 0.1
C[C@@](N)(C#N)c1ccc(F)cc1: 0.0

## C5H9ClN2O (±1.7 kJ/mol)

NN1CC[C@@H](Cl)CC1=O: 45.2
C=C[C@@H](N)C(=O)NCCl: 41.5
C=CCNC(=O)[C@@H](N)Cl: 37.9
CC(=O)N/C=N/CCCl: 0.0

## C15H21FN2O2S2 (±1.3 kJ/mol)

C=C[C@@H]1CC[C@H](O)S[C@]1(F)CNc1cc(C)c(NC(C)=O)s1: 1.1
C=C[C@@H]1CC[C@@H](O)S[C@]1(F)CNc1cc(C)c(NC(C)=O)s1: 0.0